# Electron affinities of radicals (calculated, isolated molecules, 298.15 K, ±0.6 kcal/mol)

radical	anion	electron affinity (kcal/mol)
N#CC1=Cc2cccc(C3CC3)c2[N]1	N#Cc1cc2cccc(C3CC3)c2[n-]1	73.1